Computed conformers (isolated molecules, atoms numbered as in the SMILES, hydrogens last, ±0.4 kJ/mol)

O=C(NCF)NCC1CC1:

| conformer | shape | ΔE (kJ/mol) |
| --- | --- | --- |
| 1 | O1-C2-N3-C4 175°; C2-N3-C4-F5 73°; O1-C2-N6-C7 6°; C2-N6-C7-C8 -177°; N6-C7-C8-C9 -151° | 0.00 |
| 2 | O1-C2-N3-C4 -171°; C2-N3-C4-F5 -74°; O1-C2-N6-C7 -6°; C2-N6-C7-C8 -89°; N6-C7-C8-C9 151° | 0.29 |
| 3 | O1-C2-N3-C4 174°; C2-N3-C4-F5 72°; O1-C2-N6-C7 3°; C2-N6-C7-C8 93°; N6-C7-C8-C9 -39° | 4.33 |
| 4 | O1-C2-N3-C4 171°; C2-N3-C4-F5 73°; O1-C2-N6-C7 3°; C2-N6-C7-C8 -138°; N6-C7-C8-C9 80° | 4.33 |
| 5 | O1-C2-N3-C4 13°; C2-N3-C4-F5 87°; O1-C2-N6-C7 -170°; C2-N6-C7-C8 -178°; N6-C7-C8-C9 -151° | 6.33 |

CC(=O)Nc1cncc([C@@H](C)CC2CCC2)c1C:

| conformer | shape | ΔE (kJ/mol) |
| --- | --- | --- |
| 1 | C1-C2-N4-C5 -170°; C2-N4-C5-C6 119°; C8-C9-C10-C11 -58°; C9-C10-C12-C13 63°; C10-C12-C13-C14 -180° | 0.00 |
| 2 | C1-C2-N4-C5 -171°; C2-N4-C5-C6 116°; C8-C9-C10-C11 109°; C9-C10-C12-C13 59°; C10-C12-C13-C14 179° | 3.36 |
| 3 | C1-C2-N4-C5 177°; C2-N4-C5-C6 0°; C8-C9-C10-C11 116°; C9-C10-C12-C13 56°; C10-C12-C13-C14 64° | 7.70 |
| 4 | C1-C2-N4-C5 -180°; C2-N4-C5-C6 -10°; C8-C9-C10-C11 111°; C9-C10-C12-C13 51°; C10-C12-C13-C14 169° | 8.23 |
| 5 | C1-C2-N4-C5 -177°; C2-N4-C5-C6 7°; C8-C9-C10-C11 -91°; C9-C10-C12-C13 60°; C10-C12-C13-C14 171° | 8.79 |

CN(C)[C@@H]1C[N@@]1CO:

| conformer | shape | ΔE (kJ/mol) |
| --- | --- | --- |
| 1 | C1-N2-C4-C5 149°; C5-N6-C7-O8 158°; N6-C7-O8-H20 53° | 0.00 |
| 2 | C1-N2-C4-C5 23°; C5-N6-C7-O8 157°; N6-C7-O8-H20 52° | 1.20 |
| 3 | C1-N2-C4-C5 146°; C5-N6-C7-O8 -87°; N6-C7-O8-H20 -49° | 1.43 |
| 4 | C1-N2-C4-C5 -96°; C5-N6-C7-O8 -85°; N6-C7-O8-H20 -51° | 5.94 |
| 5 | C1-N2-C4-C5 145°; C5-N6-C7-O8 35°; N6-C7-O8-H20 -176° | 8.21 |

CN(C)[C@@H]1C[N@]1CO:

| conformer | shape | ΔE (kJ/mol) |
| --- | --- | --- |
| 1 | C1-N2-C4-C5 -79°; C5-N6-C7-O8 -24°; N6-C7-O8-H20 -54°; hydrogen bond O8-H···N2 1.98 Å | 0.00 |
| 2 | C1-N2-C4-C5 -82°; C5-N6-C7-O8 -166°; N6-C7-O8-H20 -50° | 6.84 |
| 3 | C1-N2-C4-C5 158°; C5-N6-C7-O8 86°; N6-C7-O8-H20 49° | 12.21 |
| 4 | C1-N2-C4-C5 -79°; C5-N6-C7-O8 -162°; N6-C7-O8-H20 176° | 21.56 |

OC/C=C/C=C\CCl:

| conformer | shape | ΔE (kJ/mol) |
| --- | --- | --- |
| 1 | H9-O1-C2-C3 -57°; O1-C2-C3-C4 120°; C3-C4-C5-C6 -179°; C5-C6-C7-Cl8 -114° | 0.00 |
| 2 | H9-O1-C2-C3 -169°; O1-C2-C3-C4 -126°; C3-C4-C5-C6 -179°; C5-C6-C7-Cl8 -115° | 4.50 |
| 3 | H9-O1-C2-C3 -66°; O1-C2-C3-C4 -115°; C3-C4-C5-C6 -178°; C5-C6-C7-Cl8 -116° | 5.80 |
| 4 | H9-O1-C2-C3 -66°; O1-C2-C3-C4 -118°; C3-C4-C5-C6 179°; C5-C6-C7-Cl8 114° | 6.33 |
| 5 | H9-O1-C2-C3 -178°; O1-C2-C3-C4 2°; C3-C4-C5-C6 42°; C5-C6-C7-Cl8 -102° | 9.79 |

OC/C=C\C=C/CCl:

| conformer | shape | ΔE (kJ/mol) |
| --- | --- | --- |
| 1 | H9-O1-C2-C3 -56°; O1-C2-C3-C4 123°; C3-C4-C5-C6 177°; C5-C6-C7-Cl8 111° | 0.00 |
| 2 | H9-O1-C2-C3 -92°; O1-C2-C3-C4 122°; C3-C4-C5-C6 -68°; C5-C6-C7-Cl8 113° | 2.62 |
| 3 | H9-O1-C2-C3 -46°; O1-C2-C3-C4 -58°; C3-C4-C5-C6 -177°; C5-C6-C7-Cl8 -108° | 3.90 |
| 4 | H9-O1-C2-C3 175°; O1-C2-C3-C4 143°; C3-C4-C5-C6 175°; C5-C6-C7-Cl8 113° | 4.19 |
| 5 | H9-O1-C2-C3 -58°; O1-C2-C3-C4 -108°; C3-C4-C5-C6 -180°; C5-C6-C7-Cl8 115° | 5.37 |